# Effects of one substituent, computed (gas phase, 298.15 K, ±2 kJ/mol)

## Bond dissociation enthalpy

| substituent | molecule | product | bond dissociation enthalpy (kJ/mol) |
| --- | --- | --- | --- |
| acetoxy | CC(=O)OCC(O)CCl | CC(=O)OC[CH]O + [CH2]Cl | 343.4 |
| bromo | OC(CCl)CBr | O[CH]CBr + [CH2]Cl | 344.2 |
| methylsulfonyl | CS(=O)(=O)CC(O)CCl | CS(=O)(=O)C[CH]O + [CH2]Cl | 347.5 |
| nitro | O=[N+]([O-])CC(O)CCl | O=[N+]([O-])C[CH]O + [CH2]Cl | 350.9 |
| methylthio | CSCC(O)CCl | CSC[CH]O + [CH2]Cl | 351.9 |
| dimethylamino | CN(C)CC(O)CCl | CN(C)C[CH]O + [CH2]Cl | 352.7 |
| chloro | OC(CCl)CCl | O[CH]CCl + [CH2]Cl | 353.6 |
| carboxy | O=C(O)CC(O)CCl | O=C(O)C[CH]O + [CH2]Cl | 353.7 |
| aminomethyl | NCCC(O)CCl | NCC[CH]O + [CH2]Cl | 354.0 |
| amino | NCC(O)CCl | NC[CH]O + [CH2]Cl | 354.5 |
| mercapto | OC(CS)CCl | O[CH]CS + [CH2]Cl | 354.9 |
| acetamido | CC(=O)NCC(O)CCl | CC(=O)NC[CH]O + [CH2]Cl | 356.4 |
| fluoro | OC(CF)CCl | O[CH]CF + [CH2]Cl | 356.7 |
| trifluoromethyl | OC(CCl)CC(F)(F)F | O[CH]CC(F)(F)F + [CH2]Cl | 357.2 |
| carbamoyl | NC(=O)CC(O)CCl | NC(=O)C[CH]O + [CH2]Cl | 357.4 |
| methoxycarbonyl | COC(=O)CC(O)CCl | COC(=O)C[CH]O + [CH2]Cl | 357.7 |
| acetyl | CC(=O)CC(O)CCl | CC(=O)C[CH]O + [CH2]Cl | 357.7 |
| hydroxymethyl | OCCC(O)CCl | O[CH]CCO + [CH2]Cl | 357.8 |
| formyl | O=CCC(O)CCl | O=CC[CH]O + [CH2]Cl | 358.1 |
| tert-butyl | CC(C)(C)CC(O)CCl | CC(C)(C)C[CH]O + [CH2]Cl | 358.4 |
| methoxy | COCC(O)CCl | COC[CH]O + [CH2]Cl | 358.8 |
| vinyl | C=CCC(O)CCl | C=CC[CH]O + [CH2]Cl | 358.9 |
| hydroxy | OCC(O)CCl | O[CH]CO + [CH2]Cl | 360.0 |
| cyclopropyl | OC(CCl)CC1CC1 | O[CH]CC1CC1 + [CH2]Cl | 361.2 |
| phenyl | OC(CCl)Cc1ccccc1 | O[CH]Cc1ccccc1 + [CH2]Cl | 363.1 |
| ethynyl | C#CCC(O)CCl | C#CC[CH]O + [CH2]Cl | 363.2 |
| H | CC(O)CCl | C[CH]O + [CH2]Cl | 363.3 |
| isopropyl | CC(C)CC(O)CCl | CC(C)C[CH]O + [CH2]Cl | 363.8 |
| benzyl | OC(CCl)CCc1ccccc1 | O[CH]CCc1ccccc1 + [CH2]Cl | 364.1 |
| cyano | N#CCC(O)CCl | N#CC[CH]O + [CH2]Cl | 364.4 |
| ethyl | CCCC(O)CCl | CCC[CH]O + [CH2]Cl | 364.9 |
| methyl | CCC(O)CCl | CC[CH]O + [CH2]Cl | 365.2 |

## Proton affinity

| substituent | molecule | product | proton affinity (kJ/mol) |
| --- | --- | --- | --- |
| cyano | C#CC1CCN(C#N)C(=O)C1 | C#CC1CCN(C#N)C(=[OH+])C1 | 835.9 |
| trifluoromethyl | C#CC1CCN(C(F)(F)F)C(=O)C1 | C#CC1CCN(C(F)(F)F)C(=[OH+])C1 | 862.3 |
| formyl | C#CC1CCN(C=O)C(=O)C1 | C#CC1CCN(C=O)C(=[OH+])C1 | 864.4 |
| nitro | C#CC1CCN([N+](=O)[O-])C(=O)C1 | C#CC1CCN([N+](=O)[O-])C(=[OH+])C1 | 864.7 |
| carboxy | C#CC1CCN(C(=O)O)C(=O)C1 | C#CC1CCN(C(=O)O)C(=[OH+])C1 | 870.1 |
| fluoro | C#CC1CCN(F)C(=O)C1 | C#CC1CCN(F)C(=[OH+])C1 | 879.0 |
| bromo | C#CC1CCN(Br)C(=O)C1 | C#CC1CCN(Br)C(=[OH+])C1 | 887.0 |
| methylsulfonyl | C#CC1CCN(S(C)(=O)=O)C(=O)C1 | C#CC1CCN(S(C)(=O)=O)C(=[OH+])C1 | 888.6 |
| ethynyl | C#CC1CCN(C#C)C(=O)C1 | C#CC1CCN(C#C)C(=[OH+])C1 | 889.4 |
| chloro | C#CC1CCN(Cl)C(=O)C1 | C#CC1CCN(Cl)C(=[OH+])C1 | 890.7 |
| carbamoyl | C#CC1CCN(C(N)=O)C(=O)C1 | C#CC1CCN(C(N)=O)C(=[OH+])C1 | 892.1 |
| hydroxy | C#CC1CCN(O)C(=O)C1 | C#CC1CCN(O)C(=[OH+])C1 | 892.8 |
| acetoxy | C#CC1CCN(OC(C)=O)C(=O)C1 | C#CC1CCN(OC(C)=O)C(=[OH+])C1 | 902.0 |
| acetyl | C#CC1CCN(C(C)=O)C(=O)C1 | C#CC1CCN(C(C)=O)C(=[OH+])C1 | 905.3 |
| vinyl | C#CC1CCN(C=C)C(=O)C1 | C#CC1CCN(C=C)C(=[OH+])C1 | 905.4 |
| hydroxymethyl | C#CC1CCN(CO)C(=O)C1 | C#CC1CCN(CO)C(=[OH+])C1 | 907.7 |
| H | C#CC1CCNC(=O)C1 | C#CC1CCNC(=[OH+])C1 | 909.2 |
| mercapto | C#CC1CCN(S)C(=O)C1 | C#CC1CCN(S)C(=[OH+])C1 | 910.1 |
| acetamido | C#CC1CCN(NC(C)=O)C(=O)C1 | C#CC1CCN(NC(C)=O)C(=[OH+])C1 | 913.9 |
| methoxy | C#CC1CCN(OC)C(=O)C1 | C#CC1CCN(OC)C(=[OH+])C1 | 914.2 |
| methyl | C#CC1CCN(C)C(=O)C1 | C#CC1CCN(C)C(=[OH+])C1 | 918.8 |
| methylthio | C#CC1CCN(SC)C(=O)C1 | C#CC1CCN(SC)C(=[OH+])C1 | 924.0 |
| amino | C#CC1CCN(N)C(=O)C1 | C#CC1CCN(N)C(=[OH+])C1 | 929.0 |
| methoxycarbonyl | C#CC1CCN(C(=O)OC)C(=O)C1 | C#CC1CCN(C(=O)OC)C(=[OH+])C1 | 931.8 |
| ethyl | C#CC1CCN(CC)C(=O)C1 | C#CC1CCN(CC)C(=[OH+])C1 | 932.1 |
| benzyl | C#CC1CCN(Cc2ccccc2)C(=O)C1 | C#CC1CCN(Cc2ccccc2)C(=[OH+])C1 | 933.1 |
| isopropyl | C#CC1CCN(C(C)C)C(=O)C1 | C#CC1CCN(C(C)C)C(=[OH+])C1 | 935.0 |
| cyclopropyl | C#CC1CCN(C2CC2)C(=O)C1 | C#CC1CCN(C2CC2)C(=[OH+])C1 | 936.3 |
| tert-butyl | C#CC1CCN(C(C)(C)C)C(=O)C1 | C#CC1CCN(C(C)(C)C)C(=[OH+])C1 | 937.0 |
| phenyl | C#CC1CCN(c2ccccc2)C(=O)C1 | C#CC1CCN(c2ccccc2)C(=[OH+])C1 | 944.5 |
| dimethylamino | C#CC1CCN(N(C)C)C(=O)C1 | C#CC1CCN(N(C)C)C(=[OH+])C1 | 947.1 |
| aminomethyl | C#CC1CCN(CN)C(=O)C1 | C#CC1CCN(CN)C(=[OH+])C1 | 947.8 |

| substituent | molecule | product | proton affinity (kJ/mol) |
| --- | --- | --- | --- |
| cyano | N#CCOC(=O)c1cccc(F)c1 | N#CCOC(=[OH+])c1cccc(F)c1 | 791.2 |
| nitro | O=C(OC[N+](=O)[O-])c1cccc(F)c1 | O=[N+]([O-])COC(=[OH+])c1cccc(F)c1 | 795.0 |
| trifluoromethyl | O=C(OCC(F)(F)F)c1cccc(F)c1 | [OH+]=C(OCC(F)(F)F)c1cccc(F)c1 | 799.2 |
| fluoro | O=C(OCF)c1cccc(F)c1 | [OH+]=C(OCF)c1cccc(F)c1 | 805.2 |
| bromo | O=C(OCBr)c1cccc(F)c1 | [OH+]=C(OCBr)c1cccc(F)c1 | 808.3 |
| chloro | O=C(OCCl)c1cccc(F)c1 | [OH+]=C(OCCl)c1cccc(F)c1 | 809.3 |
| hydroxy | O=C(OCO)c1cccc(F)c1 | OCOC(=[OH+])c1cccc(F)c1 | 822.2 |
| mercapto | O=C(OCS)c1cccc(F)c1 | [OH+]=C(OCS)c1cccc(F)c1 | 827.6 |
| carboxy | O=C(O)COC(=O)c1cccc(F)c1 | O=C(O)COC(=[OH+])c1cccc(F)c1 | 828.0 |
| H | COC(=O)c1cccc(F)c1 | COC(=[OH+])c1cccc(F)c1 | 830.8 |
| ethynyl | C#CCOC(=O)c1cccc(F)c1 | C#CCOC(=[OH+])c1cccc(F)c1 | 833.1 |
| formyl | O=CCOC(=O)c1cccc(F)c1 | O=CCOC(=[OH+])c1cccc(F)c1 | 836.8 |
| methylsulfonyl | CS(=O)(=O)COC(=O)c1cccc(F)c1 | CS(=O)(=O)COC(=[OH+])c1cccc(F)c1 | 837.8 |
| methyl | CCOC(=O)c1cccc(F)c1 | CCOC(=[OH+])c1cccc(F)c1 | 841.3 |
| ethyl | CCCOC(=O)c1cccc(F)c1 | CCCOC(=[OH+])c1cccc(F)c1 | 844.3 |
| vinyl | C=CCOC(=O)c1cccc(F)c1 | C=CCOC(=[OH+])c1cccc(F)c1 | 846.0 |
| cyclopropyl | O=C(OCC1CC1)c1cccc(F)c1 | [OH+]=C(OCC1CC1)c1cccc(F)c1 | 846.1 |
| isopropyl | CC(C)COC(=O)c1cccc(F)c1 | CC(C)COC(=[OH+])c1cccc(F)c1 | 846.5 |
| methoxy | COCOC(=O)c1cccc(F)c1 | COCOC(=[OH+])c1cccc(F)c1 | 847.7 |
| tert-butyl | CC(C)(C)COC(=O)c1cccc(F)c1 | CC(C)(C)COC(=[OH+])c1cccc(F)c1 | 848.0 |
| methylthio | CSCOC(=O)c1cccc(F)c1 | CSCOC(=[OH+])c1cccc(F)c1 | 851.9 |
| benzyl | O=C(OCCc1ccccc1)c1cccc(F)c1 | [OH+]=C(OCCc1ccccc1)c1cccc(F)c1 | 856.7 |
| phenyl | O=C(OCc1ccccc1)c1cccc(F)c1 | [OH+]=C(OCc1ccccc1)c1cccc(F)c1 | 857.9 |
| acetyl | CC(=O)COC(=O)c1cccc(F)c1 | CC(=O)COC(=[OH+])c1cccc(F)c1 | 859.8 |
| methoxycarbonyl | COC(=O)COC(=O)c1cccc(F)c1 | COC(=O)COC(=[OH+])c1cccc(F)c1 | 863.6 |
| acetoxy | CC(=O)OCOC(=O)c1cccc(F)c1 | CC(=O)OCOC(=[OH+])c1cccc(F)c1 | 868.2 |
| amino | NCOC(=O)c1cccc(F)c1 | NCOC(=[OH+])c1cccc(F)c1 | 868.5 |
| hydroxymethyl | O=C(OCCO)c1cccc(F)c1 | OCCOC(=[OH+])c1cccc(F)c1 | 878.0 |